## Isomers (computed, isolated molecules, 298.15 K)

### C10H6N2O2 (±0.6 kcal/mol)

isomer: ΔH relative to the lowest isomer listed (kcal/mol)
- N#CC=C=Cc1ccc([N+](=O)[O-])cc1: 121.4
- N#Cc1cc2ccc(C(N)=O)cc2o1: 18.2
- N#Cc1c[nH]c2cc(C(=O)O)ccc12: 0.7
- N#Cc1ccc2c(C(=O)O)c[nH]c2c1: 0.0

### C7H15NO4S (±0.6 kcal/mol)

- CN(CS(C)(=O)=O)C(=O)CCCO: 13.3
- COC(=O)CNS(=O)(=O)CC(C)C: 9.1
- CC(C)COC(=O)[C@H](N)S(C)(=O)=O: 8.8
- CC(C)CNC(=O)OCS(C)(=O)=O: 4.3
- CC(C)CNC(=O)COS(C)(=O)=O: 3.0
- CC(C)COC(=O)NCS(C)(=O)=O: 0.0

### C14H14N2O2S (±0.3 kcal/mol)

- Cc1ccc(/C=N\c2ccccc2S(N)(=O)=O)cc1: 2.9
- Cc1ccc(/C=N/c2ccccc2S(N)(=O)=O)cc1: 0.0

### C6H7BN2O2 (±0.5 kcal/mol)

- O=[N+]([O-])CBc1ccncc1: 143.7
- O=[N+]([O-])BCc1ccncc1: 133.8
- N#CCc1ccc(B(O)O)[nH]1: 0.0

### C9H13ClN4O5 (±0.3 kcal/mol)

- CO[C@]1(N(c2nnno2)[C@@H](C)Cl)CCO[C@@H]1C(=O)O: 2.4
- CO[C@]1(N(c2nnno2)[C@@H](C)Cl)CCO[C@H]1C(=O)O: 1.4
- CO[C@]1(N(c2nnno2)[C@H](C)Cl)CCO[C@H]1C(=O)O: 1.4
- CO[C@]1(N(c2nnno2)[C@H](C)Cl)CCO[C@@H]1C(=O)O: 0.0

### C6H8N2O5 (±0.2 kcal/mol)

- CC(=O)C/C=N/OC(=O)C[N+](=O)[O-]: 0.5
- CC(=O)C/C=N\OC(=O)C[N+](=O)[O-]: 0.0

### C10H11Cl (±0.2 kcal/mol)

- Cc1cccc(/C=C\CCl)c1: 1.3
- Cc1cccc(/C=C/CCl)c1: 0.0

### C9H18BrNO4S2 (±0.3 kcal/mol)

- NC[C@@]1(S)[C@@H](Br)[C@H]1OCCS(=O)(=O)CCCO: 2.6
- NC[C@]1(S)[C@@H](Br)[C@@H]1OCCS(=O)(=O)CCCO: 2.1
- NC[C@]1(S)[C@@H](Br)[C@H]1OCCS(=O)(=O)CCCO: 1.8
- NC[C@]1(S)[C@H](Br)[C@H]1OCCS(=O)(=O)CCCO: 0.0